Computed conformers of C[C@H](CC=O)OC(F)(F)F (isolated molecules, atoms numbered as in the SMILES, hydrogens last, ±0.1 kcal/mol)

| conformer | shape | ΔE (kcal/mol) |
| --- | --- | --- |
| 1 | C1-C2-C3-C4 73°; C2-C3-C4-O5 3°; C1-C2-O6-C7 -135°; C2-O6-C7-F8 63° | 0.00 |
| 2 | C1-C2-C3-C4 73°; C2-C3-C4-O5 4°; C1-C2-O6-C7 -69°; C2-O6-C7-F8 -44° | 0.93 |
| 3 | C1-C2-C3-C4 179°; C2-C3-C4-O5 141°; C1-C2-O6-C7 -101°; C2-O6-C7-F8 177° | 1.24 |
| 4 | C1-C2-C3-C4 -57°; C2-C3-C4-O5 124°; C1-C2-O6-C7 -134°; C2-O6-C7-F8 -178° | 1.45 |
| 5 | C1-C2-C3-C4 71°; C2-C3-C4-O5 -114°; C1-C2-O6-C7 -134°; C2-O6-C7-F8 -177° | 1.61 |